Reaction energies (calculated, gas phase, 298.15 K, from a machine-learned potential, ±0.03 eV)

reaction: ΔH (eV); ΔG (eV)
- C#Cc1nc(CN)cc(S)c1[N+](=O)[O-] + water (O) ⇌ C#Cc1cc(S)cc(CN)n1 + nitric acid (O[N+](=O)[O-]): 0.990; 0.921
- C#Cc1cc(S)c(Cl)c(CN)n1 + hydrogen chloride (Cl) ⇌ C#Cc1cc(S)cc(CN)n1 + chlorine (ClCl): 1.241; 1.214
- C#Cc1cc(S)cc(C(N)Cl)n1 + hydrogen chloride (Cl) ⇌ C#Cc1cc(S)cc(CN)n1 + chlorine (ClCl): 1.488; 1.445
- C=Cc1cc(S)cc(CN)n1 ⇌ C#Cc1cc(S)cc(CN)n1 + hydrogen ([H][H]): 1.896; 1.520
- acetylene (C#C) + Cc1cc(S)cc(CN)n1 ⇌ C#Cc1cc(S)cc(CN)n1 + methane (C): -0.198; -0.171
- C#Cc1cc(S)c([N+](=O)[O-])c(CN)n1 + water (O) ⇌ C#Cc1cc(S)cc(CN)n1 + nitric acid (O[N+](=O)[O-]): 1.054; 0.959
- C#Cc1nc(CN)cc(S)c1Cl + hydrogen chloride (Cl) ⇌ C#Cc1cc(S)cc(CN)n1 + chlorine (ClCl): 1.198; 1.166
- CN(C)COC(=O)NCC=NO + water (O) ⇌ CN(C)COC(=O)NCC=O + hydroxylamine (NO): 0.494; 0.409
- CN(C)COC(=O)NCC(O)C#N ⇌ CN(C)COC(=O)NCC=O + hydrogen cyanide (C#N): 0.627; 0.110
- CN(C)COC(=O)NCC(O)O ⇌ CN(C)COC(=O)NCC=O + water (O): 0.384; -0.136
- COC(O)CNC(=O)OCN(C)C ⇌ CN(C)COC(=O)NCC=O + methanol (CO): 0.657; 0.032
- CN(C)CO + O=CCNC(=O)O ⇌ CN(C)COC(=O)NCC=O + water (O): -0.153; -0.098
- formaldehyde (C=O) + CCNC(=O)OCN(C)C ⇌ CN(C)COC(=O)NCC=O + methane (C): -0.413; -0.370
- CN(C)COC(=O)NCC(=O)O + water (O) ⇌ CN(C)COC(=O)NCC=O + hydrogen peroxide (OO): 3.792; 3.716
- CN=CCNC(=O)OCN(C)C + water (O) ⇌ CN(C)COC(=O)NCC=O + methylamine (CN): 0.245; 0.142
- C=C(COC=Cc1cccc([N+](=O)[O-])c1)C(=O)OC + water (O) ⇌ C=C(COC=Cc1ccccc1)C(=O)OC + nitric acid (O[N+](=O)[O-]): 1.373; 1.315
- C=C(C(=O)OC)C(Cl)OC=Cc1ccccc1 + hydrogen chloride (Cl) ⇌ C=C(COC=Cc1ccccc1)C(=O)OC + chlorine (ClCl): 1.289; 1.267
- COC(=O)C(Br)(CBr)COC=Cc1ccccc1 ⇌ C=C(COC=Cc1ccccc1)C(=O)OC + bromine (BrBr): 1.086; 0.580
- COC(=O)C(CO)COC=Cc1ccccc1 ⇌ C=C(COC=Cc1ccccc1)C(=O)OC + water (O): 0.334; -0.138
- C=C(C)COC=Cc1ccccc1 + methyl formate (COC=O) ⇌ C=C(COC=Cc1ccccc1)C(=O)OC + methane (C): -0.360; -0.242
- COC(=O)C1(COC=Cc2ccccc2)CC=CCC1 ⇌ C=C(COC=Cc1ccccc1)C(=O)OC + 1,3-butadiene (C=CC=C): 1.714; 1.056
- COC(=O)C(CCl)COC=Cc1ccccc1 ⇌ C=C(COC=Cc1ccccc1)C(=O)OC + hydrogen chloride (Cl): 0.545; 0.084
- C=C(COC=Cc1ccc([N+](=O)[O-])cc1)C(=O)OC + water (O) ⇌ C=C(COC=Cc1ccccc1)C(=O)OC + nitric acid (O[N+](=O)[O-]): 1.360; 1.304
- COC(O)c1cnc(O)cn1 ⇌ O=Cc1cnc(O)cn1 + methanol (CO): 0.448; -0.102
- O=Cc1ncc(O)nc1[N+](=O)[O-] + water (O) ⇌ O=Cc1cnc(O)cn1 + nitric acid (O[N+](=O)[O-]): 0.885; 0.831
- Oc1cnc(C(O)O)cn1 ⇌ O=Cc1cnc(O)cn1 + water (O): 0.227; -0.261
- O=Cc1cnc(O)c(Cl)n1 + hydrogen chloride (Cl) ⇌ O=Cc1cnc(O)cn1 + chlorine (ClCl): 1.217; 1.195
- CN=Cc1cnc(O)cn1 + water (O) ⇌ O=Cc1cnc(O)cn1 + methylamine (CN): 0.273; 0.221
- ON=Cc1cnc(O)cn1 + water (O) ⇌ O=Cc1cnc(O)cn1 + hydroxylamine (NO): 0.569; 0.519
- OCc1cnc(O)cn1 ⇌ O=Cc1cnc(O)cn1 + hydrogen ([H][H]): 0.706; 0.339